Computed electron affinities of radicals (gas phase, 298.15 K, from a machine-learned potential, ±0.4 kcal/mol)

| radical | anion | electron affinity (kcal/mol) |
| --- | --- | --- |
| CC[N]C(=O)NC | CC[N-]C(=O)NC | 53.0 |
| CCNC(=O)[N]C | CCNC(=O)[N-]C | 52.4 |